**Bond lengths and angles (calculated, gas phase, atoms numbered as in the SMILES, hydrogens last)**

**CCOC[Si@](C)(CC)[C@]1(/C=N\O)[C@H](C(F)F)CC[C@@H]2O[C@@]21C**

bond	length (Å)
C1-C2	1.516
C2-O3	1.420
O3-C4	1.423
C4-Si5	1.898
Si5-C6	1.871
Si5-C7	1.873
C7-C8	1.533
Si5-C9	1.945
C9-C10	1.522
C10=N11	1.278
N11-O12	1.412
C9-C13	1.565
C13-C14	1.511
C14-F15	1.362
C14-F16	1.362
C13-C17	1.528
C17-C18	1.518
C18-C19	1.496
C19-O20	1.438
O20-C21	1.455
C21-C22	1.508
C21-C9	1.544
C21-C19	1.464

angle	value (degrees)
C1-C2-O3	113.1
C2-O3-C4	113.5
O3-C4-Si5	109.2
C4-Si5-C6	105.7
C4-Si5-C7	105.0
C4-Si5-C9	111.1
C6-Si5-C7	109.6
C6-Si5-C9	114.4
C7-Si5-C9	110.6
Si5-C7-C8	112.4
Si5-C9-C10	108.0
Si5-C9-C13	114.5
Si5-C9-C21	105.8
C10-C9-C13	108.1

**CCOC[Si@](C)(CF)[C@H]1NC[C@@H](Cl)C[C@H]1C(=O)OC**

bond	length (Å)
C1-C2	1.508
C2-O3	1.418
O3-C4	1.415
C4-Si5	1.887
Si5-C6	1.868
Si5-C7	1.890
C7-F8	1.409
Si5-C9	1.917
C9-N10	1.477
N10-C11	1.460
C11-C12	1.518
C12-Cl13	1.793
C12-C14	1.516
C14-C15	1.524
C15-C16	1.509
C16=O17	1.206
C16-O18	1.339
O18-C19	1.434
C15-C9	1.539

angle	value (degrees)
C1-C2-O3	108.3
C2-O3-C4	112.6
O3-C4-Si5	110.2
C4-Si5-C6	107.1
C4-Si5-C7	105.2
C4-Si5-C9	117.0
C6-Si5-C7	108.3
C6-Si5-C9	104.9
C7-Si5-C9	113.9
Si5-C7-F8	109.9
Si5-C9-N10	113.5
Si5-C9-C15	121.6
N10-C9-C15	106.0
C9-N10-C11	114.1

**CCOC[Si@](C)(CF)[C@@H]1NC[C@H](Cl)C[C@H]1C(=O)OC**

bond	length (Å)
C1-C2	1.509
C2-O3	1.411
O3-C4	1.431
C4-Si5	1.901
Si5-C6	1.862
Si5-C7	1.892
C7-F8	1.408
Si5-C9	1.906
C9-N10	1.468
N10-C11	1.452
C11-C12	1.521
C12-Cl13	1.804
C12-C14	1.517
C14-C15	1.528
C15-C16	1.508
C16=O17	1.208
C16-O18	1.337
O18-C19	1.435
C15-C9	1.553

angle	value (degrees)
C1-C2-O3	108.0
C2-O3-C4	112.6
O3-C4-Si5	113.5
C4-Si5-C6	111.7
C4-Si5-C7	107.8
C4-Si5-C9	110.3
C6-Si5-C7	108.4
C6-Si5-C9	110.0
C7-Si5-C9	108.5
Si5-C7-F8	108.3
Si5-C9-N10	107.9
Si5-C9-C15	115.9
N10-C9-C15	112.1
C9-N10-C11	113.1

**CCOC[Si@](C)(CNC)[C@]1(Cl)CCC[C@H]2N[C@H](Cl)N[C@@]21Cl**

bond	length (Å)
C1-C2	1.509
C2-O3	1.416
O3-C4	1.414
C4-Si5	1.894
Si5-C6	1.852
Si5-C7	1.890
C7-N8	1.459
N8-C9	1.454
Si5-C10	1.941
C10-Cl11	1.823
C10-C12	1.539
C12-C13	1.539
C13-C14	1.535
C14-C15	1.508
C15-N16	1.460
N16-C17	1.423
C17-Cl18	1.887
C17-N19	1.424
N19-C20	1.418
C20-Cl21	1.858
C20-C10	1.524
C20-C15	1.521

angle	value (degrees)
C1-C2-O3	108.1
C2-O3-C4	112.7
O3-C4-Si5	114.7
C4-Si5-C6	110.0
C4-Si5-C7	101.2
C4-Si5-C10	114.4
C6-Si5-C7	111.0
C6-Si5-C10	112.8
C7-Si5-C10	106.8
Si5-C7-N8	113.5
C7-N8-C9	111.9
Si5-C10-Cl11	100.3
Si5-C10-C12	113.0
Si5-C10-C20	118.1